Bonds broken and formed, calculated (gas phase, 298.15 K, bond dissociation enthalpies in kcal/mol, ±0.5 kcal/mol)

CCCC(N)(O)OC + methane, C → CCCC(C)(O)OC + ammonia, N; broken C-N in CCCC(N)(O)OC 91.0, C-H in methane, C 104.7; formed C-C in CCCC(C)(O)OC 88.3, N-H in ammonia, N 107.2; ΔH 195.7 - 195.5 = 0.2 kcal/mol

CC(=O)Nc1cc2cccc(C3CC3)c2[nH]1 + hydrogen chloride, Cl → CC(=O)Nc1cc2cccc(Cl)c2[nH]1 + cyclopropane, C1CC1; broken C-C in CC(=O)Nc1cc2cccc(C3CC3)c2[nH]1 114.1, Cl-H in hydrogen chloride, Cl 103.0; formed C-Cl in CC(=O)Nc1cc2cccc(Cl)c2[nH]1 98.5, C-H in cyclopropane, C1CC1 108.7; ΔH 217.1 - 207.2 = 9.9 kcal/mol

CN(C)c1cc(F)n[nH]1 + chloromethane, CCl → methane, C + CN(CCl)c1cc(F)n[nH]1; broken H-C in CN(C)c1cc(F)n[nH]1 92.7, C-Cl in chloromethane, CCl 83.6; formed H-C in methane, C 104.7, C-Cl in CN(CCl)c1cc(F)n[nH]1 79.9; ΔH 176.3 - 184.6 = -8.3 kcal/mol

C=Cc1c[nH]c(C2CC2)n1 + hydrogen peroxide, OO → C=Cc1c[nH]c(O)n1 + hydroxycyclopropane, OC1CC1; broken C-C in C=Cc1c[nH]c(C2CC2)n1 119.6, O-O in hydrogen peroxide, OO 50.1; formed C-O in C=Cc1c[nH]c(O)n1 119.5, C-O in hydroxycyclopropane, OC1CC1 102.7; ΔH 169.7 - 222.2 = -52.5 kcal/mol